**Calculated conformers (gas phase, atoms numbered as in the SMILES, hydrogens last, ±0.4 kJ/mol)**

C=CC[C@@H](Cl)C#N:

{"conformer": "1", "shape": "C1-C2-C3-C4 -115°; C2-C3-C4-Cl5 178°", "energy_above_the_lowest_kj_per_mol": 0.0}
{"conformer": "2", "shape": "C1-C2-C3-C4 116°; C2-C3-C4-Cl5 64°", "energy_above_the_lowest_kj_per_mol": 1.4}
{"conformer": "3", "shape": "C1-C2-C3-C4 111°; C2-C3-C4-Cl5 173°", "energy_above_the_lowest_kj_per_mol": 1.4}
{"conformer": "4", "shape": "C1-C2-C3-C4 119°; C2-C3-C4-Cl5 -64°", "energy_above_the_lowest_kj_per_mol": 1.9}
{"conformer": "5", "shape": "C1-C2-C3-C4 -113°; C2-C3-C4-Cl5 -63°", "energy_above_the_lowest_kj_per_mol": 2.3}

CN[C@@H]1S[C@@]2(P(C)C)CCC[C@@H](C)[C@@H]2C[C@@H]1F:

{"conformer": "1", "shape": "C1-N2-C3-S4 -64°; S4-C5-P6-C7 77°; N2 on C3 axial; P6 on C5 axial; C9 on C5 equatorial; C12 on C14 equatorial; F17 on C16 equatorial; S4 on C5 equatorial; P6 on C5 axial; C13 on C12 equatorial; C15 on C14 equatorial", "energy_above_the_lowest_kj_per_mol": 0.0}
{"conformer": "2", "shape": "C1-N2-C3-S4 -70°; S4-C5-P6-C7 -39°; N2 on C3 axial; P6 on C5 axial; C9 on C5 equatorial; C12 on C14 equatorial; F17 on C16 equatorial; S4 on C5 equatorial; P6 on C5 axial; C13 on C12 equatorial; C15 on C14 equatorial", "energy_above_the_lowest_kj_per_mol": 3.7}
{"conformer": "3", "shape": "C1-N2-C3-S4 -59°; S4-C5-P6-C7 -40°; N2 on C3 axial; P6 on C5 axial; C9 on C5 equatorial; C12 on C14 equatorial; F17 on C16 equatorial; S4 on C5 equatorial; P6 on C5 axial; C13 on C12 equatorial; C15 on C14 equatorial", "energy_above_the_lowest_kj_per_mol": 11.1}
{"conformer": "4", "shape": "C1-N2-C3-S4 -62°; S4-C5-P6-C7 81°; N2 on C3 axial; P6 on C5 axial; C9 on C5 equatorial; C12 on C14 equatorial; F17 on C16 equatorial; S4 on C5 equatorial; P6 on C5 axial; C13 on C12 equatorial; C15 on C14 equatorial", "energy_above_the_lowest_kj_per_mol": 13.1}
{"conformer": "5", "shape": "C1-N2-C3-S4 58°; S4-C5-P6-C7 -40°", "energy_above_the_lowest_kj_per_mol": 20.7}

CN[C@@H]1S[C@]2(P(C)C)CCC[C@@H](C)[C@@H]2C[C@@H]1F:

{"conformer": "1", "shape": "C1-N2-C3-S4 -65°; S4-C5-P6-C7 -63°", "energy_above_the_lowest_kj_per_mol": 0.0}
{"conformer": "2", "shape": "C1-N2-C3-S4 -62°; S4-C5-P6-C7 45°", "energy_above_the_lowest_kj_per_mol": 9.4}
{"conformer": "3", "shape": "C1-N2-C3-S4 -69°; S4-C5-P6-C7 -55°", "energy_above_the_lowest_kj_per_mol": 11.2}
{"conformer": "4", "shape": "C1-N2-C3-S4 -61°; S4-C5-P6-C7 -78°", "energy_above_the_lowest_kj_per_mol": 18.3}
{"conformer": "5", "shape": "C1-N2-C3-S4 -174°; S4-C5-P6-C7 -163°", "energy_above_the_lowest_kj_per_mol": 21.2}

CN[C@@H]1S[C@]2(P(C)C)CCC[C@@H](C)[C@H]2C[C@H]1F:

{"conformer": "1", "shape": "C1-N2-C3-S4 -79°; S4-C5-P6-C7 -62°; N2 on C3 equatorial; P6 on C5 axial; C9 on C5 equatorial; C12 on C14 equatorial; F17 on C16 equatorial; S4 on C5 equatorial; P6 on C5 axial; C13 on C12 axial; C15 on C14 equatorial", "energy_above_the_lowest_kj_per_mol": 0.0}
{"conformer": "2", "shape": "C1-N2-C3-S4 67°; S4-C5-P6-C7 -63°; N2 on C3 equatorial; P6 on C5 axial; C9 on C5 equatorial; C12 on C14 equatorial; F17 on C16 equatorial; S4 on C5 equatorial; P6 on C5 axial; C13 on C12 axial; C15 on C14 equatorial", "energy_above_the_lowest_kj_per_mol": 3.9}
{"conformer": "3", "shape": "C1-N2-C3-S4 -145°; S4-C5-P6-C7 36°; N2 on C3 equatorial; P6 on C5 axial; C9 on C5 equatorial; C12 on C14 equatorial; F17 on C16 equatorial; S4 on C5 equatorial; P6 on C5 axial; C13 on C12 axial; C15 on C14 equatorial", "energy_above_the_lowest_kj_per_mol": 7.9}
{"conformer": "4", "shape": "C1-N2-C3-S4 -70°; S4-C5-P6-C7 -37°; N2 on C3 equatorial; P6 on C5 axial; C9 on C5 equatorial; C12 on C14 equatorial; F17 on C16 equatorial; S4 on C5 equatorial; P6 on C5 axial; C13 on C12 axial; C15 on C14 equatorial", "energy_above_the_lowest_kj_per_mol": 7.9}
{"conformer": "5", "shape": "C1-N2-C3-S4 -160°; S4-C5-P6-C7 -37°; N2 on C3 equatorial; P6 on C5 axial; C9 on C5 equatorial; C12 on C14 equatorial; F17 on C16 equatorial; S4 on C5 equatorial; P6 on C5 axial; C13 on C12 axial; C15 on C14 equatorial", "energy_above_the_lowest_kj_per_mol": 15.4}

Cl/N=C\C=C/Cc1ccccc1:

{"conformer": "1", "shape": "N2-C3-C4-C5 -177°; C4-C5-C6-C7 -120°; C5-C6-C7-C8 59°", "energy_above_the_lowest_kj_per_mol": 0.0}
{"conformer": "2", "shape": "N2-C3-C4-C5 -178°; C4-C5-C6-C7 118°; C5-C6-C7-C8 97°", "energy_above_the_lowest_kj_per_mol": 0.4}
{"conformer": "3", "shape": "N2-C3-C4-C5 -176°; C4-C5-C6-C7 -82°; C5-C6-C7-C8 -47°", "energy_above_the_lowest_kj_per_mol": 5.8}

O=[N+]([O-])C1CNCCCNC1:

{"conformer": "1", "shape": "O1-N2-C4-C5 -120°", "energy_above_the_lowest_kj_per_mol": 0.0}
{"conformer": "2", "shape": "O1-N2-C4-C5 62°", "energy_above_the_lowest_kj_per_mol": 0.1}
{"conformer": "3", "shape": "O1-N2-C4-C5 135°", "energy_above_the_lowest_kj_per_mol": 4.5}
{"conformer": "4", "shape": "O1-N2-C4-C5 109°", "energy_above_the_lowest_kj_per_mol": 10.7}
{"conformer": "5", "shape": "O1-N2-C4-C5 114°", "energy_above_the_lowest_kj_per_mol": 12.3}